## Conformers of CC(=O)Nc1ccc(S(=O)(=O)c2nc(Cl)c(C(N)=O)o2)cc1, computed (gas phase, atoms numbered as in the SMILES, hydrogens last, from a machine-learned potential, ±0.4 kJ/mol)

conformer  shape                                                                                                ΔE (kJ/mol)
1          C1-C2-N4-C5 -178°; C2-N4-C5-C6 -180°; C7-C8-S9-O10 -165°; C8-S9-C12-N13 -70°; C14-C16-C17-N18 -177°  0.00
2          C1-C2-N4-C5 178°; C2-N4-C5-C6 180°; C7-C8-S9-O10 162°; C8-S9-C12-N13 55°; C14-C16-C17-N18 179°       0.38
3          C1-C2-N4-C5 -178°; C2-N4-C5-C6 2°; C7-C8-S9-O10 -19°; C8-S9-C12-N13 46°; C14-C16-C17-N18 -179°       0.53
4          C1-C2-N4-C5 -178°; C2-N4-C5-C6 177°; C7-C8-S9-O10 -26°; C8-S9-C12-N13 -23°; C14-C16-C17-N18 180°     0.69
5          C1-C2-N4-C5 179°; C2-N4-C5-C6 180°; C7-C8-S9-O10 -157°; C8-S9-C12-N13 15°; C14-C16-C17-N18 -179°     1.25